Bond dissociation enthalpies of C=CC(C#N)OC(=O)COC(F)(F)F, computed (isolated molecules, 298.15 K, ±0.03 eV)

{"bond": "C-C", "radicals_formed": "vinyl radical, [CH]=C + N#C[CH]OC(=O)COC(F)(F)F", "bond_dissociation_enthalpy_ev": 3.987}
{"bond": "C-C", "radicals_formed": "C=C[CH]OC(=O)COC(F)(F)F + [C]#N", "bond_dissociation_enthalpy_ev": 4.269}
{"bond": "C-O", "radicals_formed": "C=C[CH]C#N + [O]C(=O)COC(F)(F)F", "bond_dissociation_enthalpy_ev": 2.891}
{"bond": "C-O", "radicals_formed": "C=CC([O])C#N + O=[C]COC(F)(F)F", "bond_dissociation_enthalpy_ev": 4.321}
{"bond": "C-C", "radicals_formed": "C=CC(C#N)O[C]=O + [CH2]OC(F)(F)F", "bond_dissociation_enthalpy_ev": 3.904}
{"bond": "C-O", "radicals_formed": "[CH2]C(=O)OC(C#N)C=C + [O]C(F)(F)F", "bond_dissociation_enthalpy_ev": 3.869}
{"bond": "C-O", "radicals_formed": "C=CC(C#N)OC(=O)C[O] + F[C](F)F", "bond_dissociation_enthalpy_ev": 4.501}
{"bond": "C-F", "radicals_formed": "C=CC(C#N)OC(=O)CO[C](F)F + fluorine atom, [F]", "bond_dissociation_enthalpy_ev": 5.537}
{"bond": "C-H", "radicals_formed": "[CH]=CC(C#N)OC(=O)COC(F)(F)F + hydrogen atom, [H]", "bond_dissociation_enthalpy_ev": 4.894}
{"bond": "C-H", "radicals_formed": "C=[C]C(C#N)OC(=O)COC(F)(F)F + hydrogen atom, [H]", "bond_dissociation_enthalpy_ev": 4.834}
{"bond": "C-H", "radicals_formed": "C=C[C](C#N)OC(=O)COC(F)(F)F + hydrogen atom, [H]", "bond_dissociation_enthalpy_ev": 3.551}
{"bond": "C-H", "radicals_formed": "C=CC(C#N)OC(=O)[CH]OC(F)(F)F + hydrogen atom, [H]", "bond_dissociation_enthalpy_ev": 4.008}